Bond strengths of NC(=O)COC(=S)CBr, computed (isolated molecules, 298.15 K, ±2 kJ/mol):

bond: radicals formed | bond dissociation enthalpy (kJ/mol)
C-N: [NH2] + O=[C]COC(=S)CBr | 424
C-C: N[C]=O + [CH2]OC(=S)CBr | 361
C-O: [CH2]C(N)=O + [O]C(=S)CBr | 250
C-O: NC(=O)C[O] + S=[C]CBr | 395
C-C: NC(=O)CO[C]=S + [CH2]Br | 367
C-Br: [CH2]C(=S)OCC(N)=O + [Br] | 242
N-H: [NH]C(=O)COC(=S)CBr + [H] | 478
C-H: NC(=O)[CH]OC(=S)CBr + [H] | 394
C-H: NC(=O)COC(=S)[CH]Br + [H] | 363